# Reaction enthalpies from bond strengths, calculated (isolated molecules, 298.15 K, bond dissociation enthalpies in kJ/mol, ±2 kJ/mol)

C=C(C)C(=N)CC#CC + OO -> C=C(C)O + CC#CCC(=N)O; broken C-C in C=C(C)C(=N)CC#CC 426.9, O-O in OO 209.5; formed C-O in C=C(C)O 458.8, C-O in CC#CCC(=N)O 462.5; ΔH 636.4 - 921.3 = -284.9 kJ/mol